Geometry of CO[C@]1(O)Cc2c(OC(F)(F)F)cnc(C)c2[C@@H]1CCO, C13H16F3NO4, computed (isolated molecules, Å, at the energy minimum)

37
CO[C@]1(O)Cc2c(OC(F)(F)F)cnc(C)c2[C@@H]1CCO
C 0.8173 -0.6599 -1.2184
C -2.9091 0.9725 1.5087
O 0.0641 -2.5386 -0.0369
H -3.6715 1.7455 1.4861
H -0.1663 -2.8934 0.8265
C 0.0852 1.4783 -4.1051
H 0.3107 -0.2378 4.7950
O 0.0230 0.0576 3.9306
H 1.7845 1.0936 3.5594
C -0.4723 0.1000 -1.2695
N -2.9168 1.3796 -0.8842
H -0.6752 -0.9437 1.7829
C 1.1775 0.2950 3.1256
C -1.1651 0.6391 -2.3340
C -1.0281 0.2313 -0.0032
H 3.2087 -1.7711 -0.8646
F 1.1871 1.6368 -3.3649
H 1.7859 -0.6062 3.0448
O -0.7020 0.4870 -3.6458
C 0.7406 -1.3195 0.1717
F 0.4498 1.1689 -5.3344
H 2.4326 -3.2566 -0.2683
C -2.3804 1.2651 -2.0999
C -0.1205 -0.3691 1.0378
C -2.2541 0.8707 0.1646
H 0.0501 1.5997 1.8917
C 0.6842 0.7214 1.7602
H -2.1877 1.1863 2.2957
H 1.5331 1.0251 1.1460
H 0.9082 -1.4002 -2.0106
H -2.9388 1.6786 -2.9295
C 2.8827 -2.3099 0.0268
H -3.3893 0.0252 1.7616
O 1.9760 -1.5296 0.7928
F -0.5365 2.6560 -4.1296
H 3.7421 -2.4956 0.6630
H 1.6705 0.0179 -1.2725

Rotational constants (GHz): 0.460, 0.211, 0.169